Relaxed molecules, calculated positions (Å). Atoms in no particular order

{"atoms": ["C", "H", "H", "H", "H", "H", "H", "C", "H", "C", "C", "H", "H", "H", "H", "C", "C", "C", "H", "H", "N", "C", "H", "H", "C", "C", "H", "C", "C", "H", "H", "H"],
 "positions": [[0.87, 1.64, -2.87], [-0.79, 3.77, -2.23], [-2.29, -2.31, 3.6], [0.46, -1.95, -0.17], [0.12, 1.81, -0.9], [-0.35, -4.68, 3.58], [1.22, 0.96, -3.63], [0.29, 3.92, -2.36], [0.77, 3.85, -1.38], [0.63, -0.26, -1.37], [0.32, -2.61, 3.79], [-0.45, 3.15, -4.9], [1.15, 2.49, -5.27], [1.38, -2.86, 3.73], [-0.42, 0.83, 0.88], [-1.65, -3.01, 3.06], [0.5, 1.15, -1.67], [0.3, -0.88, -0.22], [-1.04, -3.94, 5.03], [-2.26, -3.59, 2.37], [0.88, 2.96, -3.26], [-0.57, -0.83, 2.12], [-0.98, -0.2, 2.91], [0.46, 4.92, -2.75], [0.62, 3.22, -4.66], [-0.7, -3.75, 4.02], [0.97, 4.21, -4.92], [-0.42, -2.26, 2.48], [-0.25, -0.23, 0.95], [1.03, -0.87, -2.17], [0.0, -2.84, 1.66], [0.18, -1.81, 4.53]]}

Bonds of each atom but hydrogen, with their lengths:
C1: H7 1.08, C17 1.35, N21 1.38
C8: H2 1.10, H9 1.09, N21 1.44, H24 1.09
C10: C17 1.45, C18 1.35, H30 1.08
C11: H14 1.09, C26 1.55, C28 1.54, H32 1.10
C16: H3 1.09, H20 1.09, C26 1.54, C28 1.55
C17: C1 1.35, H5 1.08, C10 1.45
C18: H4 1.08, C10 1.35, C29 1.45
N21: C1 1.38, C8 1.44, C25 1.45
C22: H23 1.09, C28 1.48, C29 1.35
C25: H12 1.10, H13 1.09, N21 1.45, H27 1.08
C26: H6 1.09, C11 1.55, C16 1.54, H19 1.08
C28: C11 1.54, C16 1.55, C22 1.48, H31 1.09
C29: H15 1.08, C18 1.45, C22 1.35

Double bonds: C1=C17, C10=C18, C22=C29

C1=C17 E: N21 and C10 on opposite sides
C10=C18 Z: C17 and C29 on the same side
C29=C22 Z: C18 and C28 on the same side

SMILES: CN(C)/C=C/C=C\C=C/C1CCC1

Atoms in the order of the SMILES: C8, N21, C25, C1, C17, C10, C18, C29, C22, C28, C11, C26, C16

{"atoms": ["O", "H", "C", "H", "H", "H", "C", "H", "S", "C", "H", "C", "H", "H", "H", "O", "O", "H", "C", "C", "O"],
 "positions": [[-2.81, 1.19, -0.97], [-0.49, 0.23, -1.39], [-1.07, 0.04, 0.67], [-1.13, -0.28, 2.87], [0.71, 0.85, -0.25], [-1.67, -0.87, 0.6], [2.44, -2.44, -1.5], [-0.68, 2.79, 1.37], [-2.34, 1.34, 0.43], [-1.26, 2.77, 0.45], [-0.61, 2.74, -0.43], [-0.5, 0.13, 2.06], [1.79, -3.28, -1.74], [3.16, -2.27, -2.29], [-1.91, 3.64, 0.39], [0.51, -2.19, 0.26], [0.56, 0.65, 2.31], [2.94, -2.63, -0.55], [0.73, -1.25, -0.46], [-0.02, 0.06, -0.42], [1.67, -1.23, -1.41]]}

Bonds of each atom but hydrogen, with their lengths:
O1: S9 1.48
C3: H6 1.09, S9 1.83, C12 1.51, C20 1.51
C7: H13 1.09, H14 1.08, H18 1.09, O21 1.44
S9: O1 1.48, C3 1.83, C10 1.79
C10: H8 1.09, S9 1.79, H11 1.09, H15 1.09
C12: C3 1.51, H4 1.11, O17 1.21
O16: C19 1.20
O17: C12 1.21
C19: O16 1.20, C20 1.51, O21 1.34
C20: H2 1.09, C3 1.51, H5 1.09, C19 1.51
O21: C7 1.44, C19 1.34

Double bonds: O1=S9, C12=O17, O16=C19

C3 [C@@H]: H6, C12, S9 clockwise seen from C20

SMILES: COC(=O)C[C@@H](C=O)[S@@](C)=O

Atoms in the order of the SMILES: C7, O21, C19, O16, C20, C3, C12, O17, S9, C10, O1